Conformers (computed, gas phase, atoms numbered as in the SMILES, hydrogens last, machine-learned potential, ±0.1 kcal/mol)

CC(=O)NC1=C[C@H](C#N)C1

conformer,shape,ΔE (kcal/mol)
1,C1-C2-N4-C5 -178°; C2-N4-C5-C6 -1°,0.00
2,C1-C2-N4-C5 1°; C2-N4-C5-C6 0°,1.05
3,C1-C2-N4-C5 0°; C2-N4-C5-C6 -180°,2.26

18
CC(=O)NC1=C[C@H](C#N)C1 conformer 1, 0.00 kcal/mol
C -0.27 0.13 -3.33
C 0.37 0.14 -1.97
O 1.56 0.23 -1.79
N -0.51 0.07 -0.91
C -0.10 0.09 0.41
C 1.07 0.18 1.05
C 0.41 0.17 2.42
C 0.72 -0.96 3.29
N 0.95 -1.86 3.98
C -0.96 0.05 1.65
H -1.26 -0.32 -3.33
H 0.38 -0.40 -4.02
H -0.36 1.16 -3.68
H -1.49 -0.02 -1.10
H 2.10 0.23 0.74
H 0.50 1.10 2.98
H -1.48 -0.89 1.83
H -1.63 0.89 1.80

18
CC(=O)NC1=C[C@H](C#N)C1 conformer 2, 1.05 kcal/mol
C -0.04 2.39 -1.01
C -1.39 1.77 -0.79
O -2.43 2.31 -1.10
N -1.41 0.52 -0.21
C -0.36 -0.26 0.23
C 0.98 -0.20 0.30
C 1.08 -1.55 0.99
C 1.80 -2.59 0.26
N 2.36 -3.42 -0.33
C -0.48 -1.62 0.87
H 0.57 1.75 -1.65
H 0.49 2.49 -0.06
H -0.17 3.36 -1.47
H -2.34 0.15 -0.10
H 1.74 0.50 0.01
H 1.43 -1.53 2.02
H -1.00 -1.66 1.82
H -0.84 -2.41 0.21

18
CC(=O)NC1=C[C@H](C#N)C1 conformer 3, 2.26 kcal/mol
C -1.68 0.66 -1.70
C -1.43 1.74 -0.68
O -1.96 2.82 -0.73
N -0.56 1.46 0.36
C 0.16 0.32 0.64
C 1.01 0.01 1.63
C 1.24 -1.40 1.13
C 2.59 -1.74 0.71
N 3.67 -1.99 0.36
C 0.26 -1.03 -0.04
H -2.11 -0.22 -1.23
H -2.37 1.06 -2.43
H -0.75 0.37 -2.19
H -0.45 2.24 1.00
H 1.41 0.54 2.49
H 0.85 -2.19 1.77
H 0.74 -1.02 -1.02
H -0.64 -1.62 -0.07

OCc1ncn[nH]1

conformer,shape,ΔE (kcal/mol)
1,H8-O1-C2-C3 -179°; O1-C2-C3-N4 -179°,0.00
2,H8-O1-C2-C3 78°; O1-C2-C3-N4 -159°,0.25

12
OCc1ncn[nH]1 conformer 1, 0.00 kcal/mol
O -1.24 -1.32 -1.11
C -1.19 0.06 -0.78
C 0.01 0.26 0.07
N 0.42 1.40 0.60
C 1.55 1.02 1.27
N 1.85 -0.26 1.17
N 0.85 -0.73 0.40
H -2.00 -1.48 -1.67
H -2.08 0.38 -0.23
H -1.11 0.68 -1.68
H 2.16 1.70 1.83
H 0.79 -1.70 0.13

12
OCc1ncn[nH]1 conformer 2, 0.25 kcal/mol
O 1.40 -1.76 0.05
C 0.66 -1.01 -0.89
C -0.10 0.09 -0.23
N -1.15 0.73 -0.70
C -1.41 1.64 0.27
N -0.59 1.60 1.31
N 0.24 0.60 0.96
H 0.80 -2.36 0.50
H -0.03 -1.62 -1.47
H 1.39 -0.59 -1.58
H -2.22 2.35 0.22
H 1.00 0.32 1.56

CC(=O)Nc1cccc(OCCCC(=O)n2ccnc2[N+](=O)[O-])c1

conformer,shape,ΔE (kcal/mol)
1,C1-C2-N4-C5 -164°; C2-N4-C5-C6 152°; C8-C9-O10-C11 -171°; C9-O10-C11-C12 64°; O10-C11-C12-C13 46°,0.00
2,C1-C2-N4-C5 179°; C2-N4-C5-C6 -172°; C8-C9-O10-C11 170°; C9-O10-C11-C12 -164°; O10-C11-C12-C13 52°,0.11
3,C1-C2-N4-C5 -176°; C2-N4-C5-C6 163°; C8-C9-O10-C11 -170°; C9-O10-C11-C12 164°; O10-C11-C12-C13 -52°,0.15
4,C1-C2-N4-C5 -173°; C2-N4-C5-C6 -29°; C8-C9-O10-C11 154°; C9-O10-C11-C12 -56°; O10-C11-C12-C13 -46°,3.07
5,C1-C2-N4-C5 -178°; C2-N4-C5-C6 179°; C8-C9-O10-C11 -178°; C9-O10-C11-C12 178°; O10-C11-C12-C13 -179°,4.36

C[Si](C)(C)CCCF

conformer,shape,ΔE (kcal/mol)
1,C1-Si2-C5-C6 -60°; Si2-C5-C6-C7 180°; C5-C6-C7-F8 -180°,0.00
2,C1-Si2-C5-C6 -160°; Si2-C5-C6-C7 -60°; C5-C6-C7-F8 -56°,1.18

O=[N+]([O-])[C@H]1O[C@@H]1CCO

conformer,shape,ΔE (kcal/mol)
1,O1-N2-C4-O5 -29°; O5-C6-C7-C8 -38°; C6-C7-C8-O9 -70°; C7-C8-O9-H16 -177°,0.00
2,O1-N2-C4-O5 -28°; O5-C6-C7-C8 75°; C6-C7-C8-O9 63°; C7-C8-O9-H16 -171°,0.11
3,O1-N2-C4-O5 -32°; O5-C6-C7-C8 -159°; C6-C7-C8-O9 63°; C7-C8-O9-H16 -179°,0.17
4,O1-N2-C4-O5 -26°; O5-C6-C7-C8 -28°; C6-C7-C8-O9 71°; C7-C8-O9-H16 -61°; hydrogen bond O9-H···O5 2.13 Å,0.29
5,O1-N2-C4-O5 -28°; O5-C6-C7-C8 66°; C6-C7-C8-O9 -73°; C7-C8-O9-H16 52°; hydrogen bond O9-H···O5 2.20 Å,0.49

16
O=[N+]([O-])[C@H]1O[C@@H]1CCO conformer 1, 0.00 kcal/mol
O -1.50 1.52 -2.60
N -0.86 0.49 -2.49
O -0.80 -0.41 -3.31
C -0.08 0.28 -1.24
O 0.34 1.45 -0.61
C -0.71 0.69 0.01
C -0.42 0.05 1.34
C 0.97 -0.51 1.49
O 1.08 -1.67 0.67
H 0.60 -0.55 -1.34
H -1.68 1.17 -0.09
H -0.57 0.81 2.11
H -1.15 -0.74 1.52
H 1.71 0.24 1.20
H 1.13 -0.77 2.54
H 1.95 -2.06 0.80

16
O=[N+]([O-])[C@H]1O[C@@H]1CCO conformer 2, 0.11 kcal/mol
O -2.43 -2.11 0.55
N -1.45 -2.52 -0.03
O -1.10 -3.69 -0.15
C -0.52 -1.52 -0.63
O -1.11 -0.33 -1.02
C -0.24 -0.31 0.13
C 1.06 0.42 -0.03
C 0.84 1.92 0.00
O 0.33 2.24 1.29
H 0.17 -2.02 -1.30
H -0.78 -0.18 1.06
H 1.52 0.14 -0.98
H 1.73 0.14 0.78
H 0.14 2.21 -0.78
H 1.79 2.43 -0.18
H 0.06 3.16 1.29

16
O=[N+]([O-])[C@H]1O[C@@H]1CCO conformer 3, 0.17 kcal/mol
O -0.29 1.05 2.99
N 0.38 1.49 2.08
O 0.65 2.67 1.89
C 0.91 0.54 1.07
O 1.20 -0.73 1.56
C 0.07 -0.58 0.69
C 0.17 -1.20 -0.68
C -0.82 -0.56 -1.64
O -0.47 0.81 -1.75
H 1.61 1.03 0.42
H -0.88 -0.67 1.21
H 1.18 -1.07 -1.05
H -0.03 -2.27 -0.60
H -0.76 -1.07 -2.60
H -1.84 -0.67 -1.26
H -1.09 1.24 -2.34

16
O=[N+]([O-])[C@H]1O[C@@H]1CCO conformer 4, 0.29 kcal/mol
O -2.05 -0.86 2.44
N -1.31 -1.55 1.75
O -0.99 -2.71 1.96
C -0.68 -0.92 0.56
O -1.38 0.15 0.01
C -0.14 0.43 0.72
C 1.02 0.95 -0.08
C 1.04 0.50 -1.53
O 0.02 1.11 -2.30
H -0.28 -1.69 -0.09
H -0.33 0.89 1.68
H 1.94 0.63 0.42
H 1.00 2.04 -0.06
H 0.98 -0.60 -1.60
H 1.98 0.80 -1.98
H -0.82 0.85 -1.92

NC(=O)c1ccnc(C#CC2CCCCC2)c1

conformer,shape,ΔE (kcal/mol)
1,H18-N1-C2-O3 9°; N1-C2-C4-C5 161°; C10 on C11 equatorial,0.00
2,H18-N1-C2-O3 -163°; N1-C2-C4-C5 -161°; C10 on C11 equatorial,0.03
3,H18-N1-C2-O3 8°; N1-C2-C4-C5 161°; C10 on C11 equatorial,0.04
4,H18-N1-C2-O3 -161°; N1-C2-C4-C5 21°; C10 on C11 equatorial,0.28
5,H18-N1-C2-O3 8°; N1-C2-C4-C5 161°,6.04